## Reaction enthalpies from bond strengths (computed, isolated molecules, 298.15 K, bond dissociation enthalpies in kcal/mol, machine-learned potential, ±0.4 kcal/mol)

CCC(N)O + Br -> CCC(O)Br + N: ΔH -1.7 kcal/mol
  broken: C-N in CCC(N)O 88.8, Br-H in Br 87.2
  formed: C-Br in CCC(O)Br 70.5, N-H in N 107.2

CCC(N)[Si](C)(C)C + C -> CN + CCC[Si](C)(C)C: ΔH 3.2 kcal/mol
  broken: N-C in CCC(N)[Si](C)(C)C 80.6, C-H in C 104.7
  formed: N-C in CN 84.2, C-H in CCC[Si](C)(C)C 97.9

CCCC(N)CF + [H][H] -> CCC(N)CF + C: ΔH -12.6 kcal/mol
  broken: C-C in CCCC(N)CF 89.1, H-H in [H][H] 104.1
  formed: C-H in CCC(N)CF 101.1, C-H in C 104.7

CCCC(N)O + Br -> CBr + CCC(N)O: ΔH 4.8 kcal/mol
  broken: C-C in CCCC(N)O 89.3, Br-H in Br 87.2
  formed: C-Br in CBr 70.2, C-H in CCC(N)O 101.5

CN(C)C(N)CCCl + [H][H] -> CN(C)CCCCl + N: ΔH -14.1 kcal/mol
  broken: C-N in CN(C)C(N)CCCl 81.0, H-H in [H][H] 104.1
  formed: C-H in CN(C)CCCCl 92.0, N-H in N 107.2

CN(C)C(N)Cc1ccncc1 + C -> CCc1ccncc1 + CN(C)CN: ΔH 4.9 kcal/mol
  broken: C-C in CN(C)C(N)Cc1ccncc1 71.0, C-H in C 104.7
  formed: C-C in CCc1ccncc1 78.6, C-H in CN(C)CN 92.2